Bonds broken and formed (computed, gas phase, 298.15 K, bond dissociation enthalpies in kcal/mol, ±0.7 kcal/mol):

FC(F)C(c1ncc[nH]1)c1n[nH]nc1OC(F)(F)F + chloromethane (CCl) → methane (C) + FC(F)C(c1ncc(Cl)[nH]1)c1n[nH]nc1OC(F)(F)F: ΔH -1.6 kcal/mol
  broken: H-C in FC(F)C(c1ncc[nH]1)c1n[nH]nc1OC(F)(F)F 120.5, C-Cl in chloromethane (CCl) 83.6
  formed: H-C in methane (C) 104.7, C-Cl in FC(F)C(c1ncc(Cl)[nH]1)c1n[nH]nc1OC(F)(F)F 101.0